Calculated positions (Å) and forces (eV/Å, ±0.009), distorted molecules. Atoms in the order of the SMILES, hydrogens last

## N#C[C@H](COC(F)(F)F)C(F)F

Energy above the relaxed shape: 5.625 eV

Positions:
N1 -2.393 0.451 -2.003
C2 -1.308 0.315 -1.692
C3 -0.142 -0.237 -1.297
C4 -0.236 -0.711 0.222
O5 -0.543 0.390 0.854
C6 -0.614 0.259 2.381
F7 0.861 -0.192 2.767
F8 -0.741 1.357 2.767
F9 -1.189 -0.619 2.873
C10 1.071 0.713 -1.312
F11 1.051 0.971 -2.913
F12 2.092 0.172 -1.032
H13 0.355 -1.213 -1.811
H14 -0.827 -1.590 0.248
H15 0.762 -1.148 0.503
H16 0.866 1.566 -1.049

Forces:
N1 -2.469 0.951 -0.665
C2 -1.533 -0.131 -1.252
C3 6.703 -3.937 2.780
C4 3.181 -3.010 -3.612
O5 -2.115 2.158 6.452
C6 10.869 -0.978 -8.769
F7 -2.310 1.306 -1.061
F8 -1.588 7.451 3.168
F9 -6.329 -6.723 3.199
C10 -6.412 -5.768 -9.048
F11 0.560 -0.226 2.844
F12 6.815 -2.806 2.027
H13 -1.935 2.246 0.365
H14 -1.735 -0.426 0.421
H15 -0.444 0.783 -0.187
H16 -1.256 9.110 3.338

## O=C[C@H](Br)/C=C\C(=O)O

Energy above the relaxed shape: 0.524 eV

Positions:
O1 0.933 -2.095 -1.999
C2 0.875 -2.198 -0.800
C3 0.127 -1.222 0.079
Br4 -1.180 -2.322 1.048
C5 -0.596 -0.178 -0.689
C6 -0.651 1.125 -0.390
C7 0.005 1.752 0.777
O8 0.659 1.202 1.629
O9 -0.166 3.122 0.880
H10 1.365 -3.023 -0.261
H11 0.770 -0.815 0.852
H12 -1.111 -0.528 -1.573
H13 -1.206 1.797 -1.027
H14 0.229 3.425 1.569

Forces:
O1 -0.007 0.003 0.033
C2 -0.006 0.014 -0.049
C3 -0.015 -0.030 -0.001
Br4 0.005 0.018 -0.013
C5 0.066 -0.015 0.099
C6 -0.050 0.593 0.066
C7 0.546 1.281 1.180
O8 -0.048 -0.473 -0.205
O9 -4.612 -4.020 -8.161
H10 0.008 -0.009 0.013
H11 0.007 0.007 0.008
H12 -0.007 0.015 -0.009
H13 -0.013 0.002 -0.008
H14 4.124 2.617 7.047

## CN(C)[C@H]1NC(=O)[C@H]1OC(F)(F)F

Energy above the relaxed shape: 7.630 eV

Positions:
C1 0.686 -1.036 -1.211
N2 0.315 -1.189 0.032
C3 0.662 -2.251 0.679
C4 0.535 0.204 0.765
N5 1.429 0.908 0.441
C6 0.744 2.140 0.067
O7 1.017 2.958 -0.718
C8 -0.356 1.470 0.367
O9 -1.232 1.198 -0.821
C10 -2.701 1.028 -0.380
F11 -3.247 2.220 -0.048
F12 -3.516 0.864 -1.441
F13 -2.833 0.087 0.484
H14 0.145 -0.172 -1.940
H15 0.465 -1.896 -1.948
H16 1.761 -0.925 -1.368
H17 0.545 -3.169 0.202
H18 1.995 -2.222 0.606
H19 0.312 -2.419 1.597
H20 0.355 -0.259 1.767
H21 2.470 0.869 0.747
H22 -0.964 1.975 1.102

Forces:
C1 0.124 0.455 -9.590
N2 -5.171 7.075 1.010
C3 7.447 -2.843 -0.478
C4 -13.571 -10.404 5.088
N5 17.822 10.303 -2.218
C6 6.331 -1.524 -3.148
O7 1.012 3.005 -0.638
C8 -10.712 -4.837 0.759
O9 -3.498 0.281 2.282
C10 1.176 2.979 -3.610
F11 1.623 0.032 2.589
F12 1.663 -2.388 -0.543
F13 -0.069 0.023 0.558
H14 1.414 -1.818 2.637
H15 0.080 0.531 1.541
H16 0.620 0.310 0.107
H17 -0.703 -1.330 -1.475
H18 -2.424 -0.625 1.124
H19 -1.065 0.121 3.925
H20 0.471 1.234 0.186
H21 -2.224 -0.257 -0.894
H22 -0.346 -0.325 0.789

## CC(C)[C@H]1CO[C@@H](OO)C1

Energy above the relaxed shape: 4.287 eV

Positions:
C1 -0.454 2.241 0.804
C2 -0.799 0.802 0.868
C3 -0.963 0.503 2.468
C4 0.355 0.013 0.277
C5 0.117 -1.483 0.277
O6 1.175 -1.886 -0.722
C7 1.100 -1.006 -1.815
O8 0.098 -1.397 -2.692
O9 0.433 -2.641 -3.290
C10 0.600 0.463 -1.227
H11 -0.364 2.666 -0.270
H12 0.410 2.616 1.311
H13 -1.323 2.955 1.227
H14 -1.762 0.775 0.303
H15 -1.871 1.111 2.828
H16 -1.233 -0.630 2.412
H17 -0.189 0.594 2.833
H18 1.421 0.282 0.859
H19 0.450 -2.048 1.313
H20 -0.854 -1.590 -0.038
H21 1.966 -1.120 -2.291
H22 0.346 -3.307 -2.459
H23 -0.237 0.642 -1.725
H24 1.481 1.038 -1.452

Forces:
C1 -2.275 4.532 -1.601
C2 0.165 0.955 2.292
C3 -15.744 -3.699 -9.507
C4 2.182 1.897 0.698
C5 5.492 -0.041 1.566
O6 -1.551 -0.328 1.008
C7 -3.951 0.811 2.841
O8 -1.296 0.785 -0.179
O9 0.089 -2.664 2.525
C10 4.537 -5.377 1.934
H11 -0.028 -0.913 1.467
H12 0.794 -0.405 0.499
H13 1.598 -1.754 -0.696
H14 0.677 -0.975 0.470
H15 1.777 -1.016 -0.161
H16 0.184 1.858 0.909
H17 13.414 2.119 6.894
H18 -2.894 -0.734 -1.195
H19 -1.255 1.436 -2.802
H20 -2.265 -1.315 -0.821
H21 3.810 0.206 -1.797
H22 0.334 2.188 -2.641
H23 -3.482 1.428 -2.093
H24 -0.312 1.009 0.391

## COC(=O)CC(=O)/N=C\c1ccc(C)cc1

Energy above the relaxed shape: 2.883 eV

Positions:
C1 3.346 2.667 2.711
O2 3.164 1.230 2.475
C3 2.249 1.066 1.472
O4 1.758 1.792 0.847
C5 2.120 -0.430 1.331
C6 0.833 -0.878 2.046
O7 0.332 -0.196 2.911
N8 0.437 -2.173 1.646
C9 -0.341 -2.439 0.742
C10 -0.950 -1.685 -0.264
C11 -1.665 -2.171 -1.301
C12 -2.288 -1.424 -2.332
C13 -2.235 -0.033 -2.304
C14 -2.940 0.699 -3.355
C15 -1.538 0.548 -1.326
C16 -0.944 -0.121 -0.217
H17 3.928 2.768 3.521
H18 3.724 3.244 1.854
H19 2.320 3.207 3.012
H20 2.056 -0.677 0.192
H21 2.928 -0.977 1.721
H22 -0.560 -3.485 0.607
H23 -1.785 -3.291 -1.261
H24 -2.837 -1.979 -3.090
H25 -3.916 0.846 -3.211
H26 -2.582 1.757 -3.483
H27 -2.822 0.279 -4.321
H28 -1.457 1.606 -1.217
H29 -0.406 0.375 0.507

Forces:
C1 -4.172 0.767 -1.601
O2 -0.111 2.906 -0.126
C3 7.315 -11.801 8.174
O4 -6.734 10.842 -8.163
C5 -1.845 -0.498 -2.503
C6 0.767 -0.091 -0.828
O7 -0.218 -0.660 -0.258
N8 2.077 2.011 3.840
C9 -1.431 -2.823 -1.909
C10 -0.731 7.858 -0.151
C11 -1.108 -2.638 -1.172
C12 0.389 -0.806 1.104
C13 -1.037 -2.468 -1.792
C14 3.385 2.415 -1.202
C15 2.243 0.858 4.654
C16 -1.195 -4.647 -3.593
H17 2.361 0.120 2.684
H18 -0.003 -0.698 0.134
H19 1.971 -1.472 -0.803
H20 -0.074 0.343 1.949
H21 1.065 -0.531 0.597
H22 0.019 -0.757 0.041
H23 0.045 1.101 -0.554
H24 0.114 0.312 0.109
H25 -4.005 0.048 0.940
H26 0.122 -0.885 0.338
H27 0.159 -0.733 -0.828
H28 -0.144 0.732 -0.445
H29 0.777 1.197 1.366

## COC(=O)[C@H]1C=COC1

Energy above the relaxed shape: 7.566 eV

Positions:
C1 -1.680 2.352 -0.180
O2 -1.591 1.207 0.170
C3 -0.132 0.813 0.478
O4 0.588 1.680 0.285
C5 0.011 -0.665 0.436
C6 -0.279 -1.299 -0.704
C7 0.766 -1.918 -1.145
O8 2.038 -1.609 -0.404
C9 1.658 -1.206 0.988
H10 -2.672 2.546 -0.144
H11 -1.325 2.828 1.035
H12 -1.077 2.724 -0.872
H13 -0.449 -1.087 1.262
H14 -1.053 -1.357 -1.370
H15 1.282 -2.481 -2.132
H16 2.163 -0.442 0.981
H17 1.547 -2.080 1.690

Forces:
C1 -0.512 9.464 5.979
O2 3.389 -14.953 2.578
C3 -5.320 -1.630 -2.555
O4 3.970 2.681 0.532
C5 3.072 2.612 7.984
C6 0.167 -2.701 -4.452
C7 8.055 -1.826 -2.564
O8 -2.281 -1.814 0.327
C9 -8.083 -7.257 -5.467
H10 -3.115 1.657 -1.031
H11 -0.684 1.270 -3.218
H12 2.354 1.766 -3.234
H13 -1.827 -0.384 1.650
H14 -2.600 0.443 -0.682
H15 -2.620 1.433 2.597
H16 5.513 7.818 2.158
H17 0.520 1.422 -0.601

## C#CCc1ncccc1-c1ccc(C#N)cc1

Energy above the relaxed shape: 2.815 eV

Positions:
C1 3.931 0.648 0.259
C2 2.771 1.041 0.589
C3 1.435 1.479 1.124
C4 0.579 1.783 -0.178
N5 0.714 2.948 -0.744
C6 -0.005 3.330 -1.746
C7 -1.033 2.535 -2.308
C8 -1.144 1.271 -1.599
C9 -0.321 0.859 -0.555
C10 -0.665 -0.366 0.019
C11 0.476 -1.361 0.139
C12 0.199 -2.669 0.728
C13 -0.980 -3.009 1.102
C14 -1.355 -4.321 1.660
N15 -1.492 -5.308 2.140
C16 -2.187 -2.084 0.953
C17 -1.888 -0.847 0.379
H18 4.762 0.212 -0.108
H19 1.645 2.464 1.584
H20 0.943 0.874 1.782
H21 0.200 4.321 -2.160
H22 -1.613 2.799 -3.081
H23 -1.977 0.610 -2.009
H24 1.454 -0.972 -0.078
H25 1.043 -3.285 0.811
H26 -3.109 -2.452 1.307
H27 -2.700 -0.125 0.306

Forces:
C1 -7.039 2.496 2.128
C2 3.763 -1.935 -0.140
C3 2.304 3.436 -3.951
C4 1.761 -0.331 3.373
N5 1.778 1.005 1.145
C6 -1.733 0.516 -2.387
C7 3.382 -2.770 5.272
C8 -2.340 1.152 -3.428
C9 -2.890 1.490 -2.496
C10 5.187 -5.934 1.223
C11 -3.814 0.886 1.249
C12 5.094 4.133 -2.757
C13 -8.850 -0.638 1.571
C14 2.263 7.088 -3.193
N15 -1.222 -6.245 2.927
C16 5.089 -0.947 -0.664
C17 -3.123 0.310 0.962
H18 2.246 -0.930 -0.936
H19 -0.371 -0.445 -0.066
H20 -0.886 -1.939 1.514
H21 0.005 -0.247 0.191
H22 -1.992 0.855 -2.546
H23 1.282 0.594 0.891
H24 0.347 -0.473 -0.165
H25 0.842 -1.038 0.239
H26 -0.962 0.092 0.103
H27 -0.117 -0.184 -0.062

## C#CC[C@H](OC(C)=O)C(=O)OC

Energy above the relaxed shape: 1.208 eV

Positions:
C1 0.135 -3.187 0.645
C2 -0.098 -2.126 1.165
C3 -0.345 -0.820 1.770
C4 -0.326 0.318 0.754
O5 -1.436 0.149 -0.108
C6 -1.742 1.236 -0.858
C7 -2.816 0.910 -1.846
O8 -1.204 2.300 -0.720
C9 0.955 0.319 -0.066
O10 1.011 0.183 -1.110
O11 2.006 0.510 0.740
C12 3.272 0.509 0.066
H13 0.330 -4.123 0.185
H14 0.417 -0.615 2.520
H15 -1.315 -0.814 2.265
H16 -0.395 1.274 1.272
H17 -2.399 0.248 -2.604
H18 -3.633 0.386 -1.357
H19 -3.169 1.824 -2.310
H20 3.432 -0.445 -0.427
H21 4.013 0.674 0.839
H22 3.300 1.305 -0.673

Forces:
C1 0.007 -0.047 -0.038
C2 0.000 0.046 0.023
C3 -0.038 0.057 0.007
C4 -0.105 0.071 0.706
O5 0.024 0.024 -0.126
C6 -0.056 -0.094 0.040
C7 -0.010 -0.010 -0.007
O8 0.057 0.063 -0.016
C9 -1.456 2.266 17.730
O10 0.857 -2.575 -19.648
O11 0.927 0.240 1.252
C12 -0.220 0.029 0.117
H13 -0.001 -0.001 0.007
H14 -0.005 -0.008 -0.013
H15 -0.018 -0.031 0.024
H16 -0.053 -0.013 0.028
H17 -0.007 0.003 0.004
H18 0.009 -0.002 -0.004
H19 -0.005 0.010 -0.008
H20 0.043 -0.037 -0.017
H21 0.003 -0.008 -0.046
H22 0.047 0.018 -0.018